# Torsional energies of O=C=C/C=C/CCl (calculated, gas phase, the rest relaxed at each angle, atoms numbered as in the SMILES, hydrogens last, from a machine-learned potential, ±0.4 kJ/mol)

C2-C3-C4-C5 angle (degrees): relative energy (kJ/mol)
0: 6.3
60: 13.8
120: 18.8
180: 0.0
240: 18.8
300: 13.8